Calculated bonds broken and formed (gas phase, 298.15 K, bond dissociation enthalpies in kJ/mol, from a machine-learned potential, ±2 kJ/mol):

Oc1ncc(S)cn1 + methane, C → methanol, CO + Sc1cncnc1
Broken: O-C in Oc1ncc(S)cn1 496, C-H in methane, C 438
Formed: O-C in methanol, CO 384, C-H in Sc1cncnc1 459
ΔH = 934 - 843 = 91 kJ/mol

c1ncc(C2CC2)cn1 + hydrogen fluoride, F → fluorocyclopropane, FC1CC1 + pyrimidine, c1cncnc1
Broken: C-C in c1ncc(C2CC2)cn1 478, F-H in hydrogen fluoride, F 570
Formed: C-F in fluorocyclopropane, FC1CC1 501, C-H in pyrimidine, c1cncnc1 477
ΔH = 1048 - 978 = 70 kJ/mol